Calculated positions (Å), displacements from the relaxed shape (Å), forces (kcal/mol/Å, ±0.2) and work on the way back, half of force times distance (kcal/mol), distorted molecules. Atoms in the order of the SMILES, hydrogens last

# C=C[C@@H](N/C=C/[S@@](C)=O)C(F)(F)F

| atom | x (Å) | y (Å) | z (Å) | dx (Å) | dy (Å) | dz (Å) | Fx (kcal/mol/Å) | Fy (kcal/mol/Å) | Fz (kcal/mol/Å) | work (kcal/mol) |
| --- | --- | --- | --- | --- | --- | --- | --- | --- | --- | --- |
| C1 | 0.034 | 1.350 | -1.641 | 0.015 | -0.144 | 0.054 | 202.0 | 322.4 | -143.5 | 25.6 |
| C2 | -0.209 | 0.299 | -2.023 | 0.162 | 0.031 | 0.003 | -147.5 | -399.3 | -108.6 | 18.3 |
| C3 | -1.060 | -0.761 | -1.238 | 0.053 | -0.103 | -0.147 | 10.0 | 169.6 | 112.9 | 16.8 |
| N4 | -1.347 | 0.149 | 0.182 | 0.065 | 0.276 | -0.025 | 190.1 | -265.2 | -97.0 | 29.2 |
| C5 | -0.407 | -0.166 | 1.098 | 0.066 | -0.095 | -0.106 | -189.2 | 152.5 | 60.6 | 16.7 |
| C6 | 0.751 | -0.577 | 1.113 | -0.010 | 0.015 | -0.070 | 171.1 | -54.7 | 29.4 | 2.3 |
| S7 | 1.731 | -0.258 | 2.654 | 0.030 | 0.249 | -0.024 | -228.9 | -193.4 | 124.7 | 29.0 |
| C8 | 2.930 | 0.409 | 2.038 | -0.110 | -0.094 | 0.008 | 216.9 | 253.3 | -49.5 | 24.0 |
| O9 | 0.840 | 0.455 | 3.679 | -0.103 | 0.094 | 0.065 | 40.8 | 9.4 | -51.0 | 3.3 |
| C10 | -2.350 | -1.125 | -1.699 | 0.070 | -0.004 | 0.022 | -69.0 | 131.8 | -11.6 | 2.8 |
| F11 | -2.355 | -1.532 | -2.842 | -0.134 | 0.040 | 0.120 | 48.2 | -62.2 | -203.8 | 16.7 |
| F12 | -3.199 | 0.066 | -1.914 | 0.108 | 0.185 | -0.126 | 27.6 | -13.2 | 39.3 | 2.2 |
| F13 | -3.063 | -1.959 | -1.133 | -0.081 | 0.146 | -0.111 | -55.8 | -67.2 | 122.7 | 9.5 |
| H14 | 0.659 | 2.221 | -2.385 | 0.105 | 0.109 | 0.017 | -40.6 | -64.2 | 41.6 | 5.3 |
| H15 | -0.195 | 1.805 | -0.903 | -0.018 | -0.101 | -0.187 | -61.3 | 111.8 | 221.2 | 25.8 |
| H16 | -0.261 | -0.160 | -2.946 | -0.111 | -0.027 | 0.061 | 36.4 | 1.0 | -59.0 | 3.8 |
| H17 | -0.501 | -1.580 | -1.005 | 0.030 | -0.007 | -0.050 | 33.0 | -51.3 | 23.3 | -0.1 |
| H18 | -1.998 | 0.724 | 0.214 | 0.164 | 0.184 | -0.043 | -169.7 | 139.7 | 15.5 | 1.4 |
| H19 | -0.729 | 0.435 | 2.011 | 0.064 | 0.004 | -0.098 | 18.0 | -22.8 | -8.7 | -1.0 |
| H20 | 1.321 | -1.095 | 0.384 | 0.110 | 0.025 | 0.029 | 8.8 | -7.1 | -14.3 | -0.2 |
| H21 | 3.566 | -0.087 | 1.307 | 0.044 | -0.064 | 0.100 | -20.6 | -2.9 | -10.0 | 0.9 |
| H22 | 3.787 | 0.712 | 2.835 | 0.040 | 0.055 | -0.007 | -48.8 | -23.4 | -26.8 | 1.5 |
| H23 | 2.569 | 1.612 | 1.785 | -0.048 | 0.164 | 0.087 | 28.6 | -64.7 | -7.3 | 6.3 |

Sum of the work: 240.1 kcal/mol. Energy above the relaxed shape: 233.7 kcal/mol

# C#CCC(=C)/C=C\CN

| atom | x (Å) | y (Å) | z (Å) | dx (Å) | dy (Å) | dz (Å) | Fx (kcal/mol/Å) | Fy (kcal/mol/Å) | Fz (kcal/mol/Å) | work (kcal/mol) |
| --- | --- | --- | --- | --- | --- | --- | --- | --- | --- | --- |
| C1 | -2.204 | -1.236 | -3.390 | -0.116 | 0.014 | 0.012 | 143.9 | 237.4 | 177.1 | 5.6 |
| C2 | -1.488 | -0.395 | -2.758 | 0.015 | 0.036 | -0.019 | -70.4 | -91.4 | -63.6 | 1.6 |
| C3 | -0.749 | 0.557 | -1.950 | 0.043 | 0.004 | -0.020 | -65.5 | 33.8 | 26.3 | 1.6 |
| C4 | 0.117 | -0.028 | -0.869 | -0.048 | -0.003 | 0.040 | 16.1 | -18.4 | -20.8 | 0.8 |
| C5 | 0.330 | -1.350 | -0.813 | -0.021 | -0.011 | -0.060 | -8.7 | -5.6 | 0.8 | -0.1 |
| C6 | 0.893 | 0.959 | -0.128 | 0.002 | -0.035 | 0.007 | -7.7 | -1.3 | 39.2 | -0.2 |
| C7 | 1.145 | 0.972 | 1.217 | -0.014 | -0.002 | 0.039 | 12.8 | 22.8 | -64.0 | 1.4 |
| C8 | 0.784 | -0.047 | 2.146 | 0.040 | 0.014 | -0.028 | -38.3 | -88.4 | 33.2 | 1.8 |
| N9 | 0.339 | 0.523 | 3.383 | -0.037 | -0.077 | -0.045 | -51.3 | 79.7 | 21.4 | 2.6 |
| H10 | -2.483 | -1.939 | -3.907 | 0.122 | 0.025 | 0.085 | -70.9 | -156.1 | -117.1 | 11.3 |
| H11 | -1.626 | 1.191 | -1.409 | -0.106 | 0.007 | 0.005 | 48.1 | -21.3 | -27.4 | 2.7 |
| H12 | -0.204 | 1.222 | -2.628 | 0.029 | 0.001 | -0.037 | 1.2 | 2.1 | 9.0 | 0.1 |
| H13 | -0.207 | -2.092 | -1.400 | -0.004 | -0.038 | -0.055 | -0.7 | 11.1 | -1.8 | 0.2 |
| H14 | 1.068 | -1.761 | -0.164 | -0.014 | -0.046 | -0.111 | 9.0 | -1.4 | 12.2 | 0.7 |
| H15 | 1.144 | 1.807 | -0.728 | -0.069 | -0.057 | -0.029 | 8.2 | 14.2 | -1.1 | 0.7 |
| H16 | 1.655 | 1.812 | 1.648 | -0.052 | 0.004 | 0.046 | 5.9 | 8.8 | -0.2 | 0.1 |
| H17 | 1.609 | -0.775 | 2.434 | 0.016 | -0.059 | 0.044 | -15.2 | 21.2 | -15.1 | 1.1 |
| H18 | -0.055 | -0.684 | 1.726 | -0.011 | 0.006 | -0.026 | 25.0 | 8.0 | -0.8 | 0.1 |
| H19 | 0.100 | -0.034 | 4.172 | -0.079 | 0.055 | 0.031 | 9.3 | -27.4 | 1.9 | 1.1 |
| H20 | -0.554 | 1.128 | 3.303 | -0.081 | -0.006 | 0.007 | 49.0 | -27.8 | -9.3 | 1.9 |

Sum of the work: 35.1 kcal/mol. Energy above the relaxed shape: 36.1 kcal/mol

# N#C/C=C/C=N/Br

| atom | x (Å) | y (Å) | z (Å) | dx (Å) | dy (Å) | dz (Å) | Fx (kcal/mol/Å) | Fy (kcal/mol/Å) | Fz (kcal/mol/Å) | work (kcal/mol) |
| --- | --- | --- | --- | --- | --- | --- | --- | --- | --- | --- |
| N1 | -2.417 | -2.589 | 0.755 | -0.001 | 0.041 | 0.026 | -30.7 | -21.5 | 7.1 | 0.3 |
| C2 | -1.539 | -1.860 | 0.677 | -0.040 | 0.072 | 0.069 | 53.2 | 31.5 | -16.6 | 0.5 |
| C3 | -0.342 | -1.026 | 0.441 | 0.011 | 0.067 | -0.032 | -30.4 | -125.3 | 77.0 | 5.6 |
| C4 | -0.434 | 0.046 | -0.215 | -0.032 | -0.045 | -0.057 | 34.9 | 119.0 | -57.9 | 1.6 |
| C5 | 0.776 | 0.921 | -0.343 | -0.006 | -0.004 | -0.068 | 31.0 | -66.6 | 62.4 | 2.1 |
| N6 | 0.657 | 2.018 | -0.894 | -0.006 | -0.024 | -0.006 | 6.5 | 65.3 | -41.1 | 0.7 |
| Br7 | 2.312 | 3.055 | -0.999 | 0.048 | 0.034 | -0.036 | -18.6 | -12.7 | 4.8 | 0.7 |
| H8 | 0.543 | -1.428 | 0.935 | -0.024 | 0.028 | 0.025 | -1.1 | 9.7 | -7.5 | -0.1 |
| H9 | -1.304 | 0.464 | -0.670 | 0.015 | 0.003 | -0.073 | -13.3 | -3.8 | -2.5 | 0.0 |
| H10 | 1.726 | 0.607 | 0.234 | 0.012 | 0.037 | 0.074 | -31.5 | 4.4 | -25.7 | 1.1 |

Sum of the work: 12.5 kcal/mol. Energy above the relaxed shape: 12.4 kcal/mol

# C/C(=C\S)c1ccc(N)cc1

| atom | x (Å) | y (Å) | z (Å) | dx (Å) | dy (Å) | dz (Å) | Fx (kcal/mol/Å) | Fy (kcal/mol/Å) | Fz (kcal/mol/Å) | work (kcal/mol) |
| --- | --- | --- | --- | --- | --- | --- | --- | --- | --- | --- |
| C1 | -2.480 | 0.643 | 0.973 | 0.027 | -0.014 | 0.001 | -39.8 | 22.0 | -10.3 | 0.7 |
| C2 | -1.157 | 0.087 | 1.313 | 0.010 | 0.044 | 0.054 | 18.6 | -7.1 | -84.8 | 2.4 |
| C3 | -0.898 | -0.504 | 2.441 | -0.015 | -0.013 | -0.017 | 23.8 | -24.8 | 61.7 | 0.5 |
| S4 | -2.011 | -0.541 | 3.825 | 0.014 | -0.021 | 0.030 | -9.7 | 4.3 | -15.3 | 0.3 |
| C5 | -0.123 | -0.011 | 0.157 | 0.049 | -0.015 | -0.011 | -54.2 | 8.0 | 79.3 | 1.8 |
| C6 | 1.192 | -0.043 | 0.385 | -0.012 | -0.073 | -0.034 | 48.2 | 15.2 | 8.8 | 1.0 |
| C7 | 2.137 | -0.020 | -0.615 | 0.008 | 0.003 | -0.004 | 0.5 | -8.3 | -23.9 | 0.0 |
| C8 | 1.721 | -0.090 | -1.941 | 0.011 | 0.006 | 0.000 | -86.2 | 2.9 | 27.7 | 0.5 |
| N9 | 2.566 | -0.297 | -2.957 | -0.074 | -0.094 | 0.022 | 83.6 | 53.0 | -83.9 | 6.5 |
| C10 | 0.292 | -0.075 | -2.197 | -0.049 | 0.035 | 0.008 | 100.4 | 4.6 | -36.3 | 2.5 |
| C11 | -0.490 | 0.017 | -1.120 | 0.089 | 0.071 | 0.047 | -147.8 | -22.8 | -77.2 | 9.2 |
| H12 | -3.220 | -0.083 | 0.462 | -0.055 | -0.032 | 0.000 | 32.3 | 24.3 | 15.3 | 1.3 |
| H13 | -2.361 | 1.569 | 0.348 | 0.042 | 0.038 | 0.018 | -5.6 | -22.7 | 6.9 | 0.5 |
| H14 | -2.981 | 0.990 | 1.897 | 0.023 | 0.027 | 0.006 | 2.7 | -5.7 | -8.2 | 0.1 |
| H15 | 0.057 | -1.011 | 2.621 | -0.002 | -0.023 | -0.018 | -10.3 | 5.6 | -2.7 | 0.0 |
| H16 | -1.138 | -0.927 | 4.729 | 0.005 | -0.033 | 0.004 | 10.7 | -4.1 | 7.1 | -0.1 |
| H17 | 1.520 | 0.094 | 1.363 | -0.040 | -0.029 | -0.073 | 15.6 | -1.5 | 37.5 | 1.7 |
| H18 | 3.190 | 0.015 | -0.408 | 0.002 | 0.009 | -0.022 | 6.7 | -0.9 | 5.5 | 0.1 |
| H19 | 3.474 | 0.162 | -2.703 | -0.071 | -0.014 | 0.057 | -17.4 | -25.1 | -8.0 | -0.6 |
| H20 | 2.357 | 0.212 | -3.890 | 0.049 | 0.074 | -0.025 | -5.0 | -30.9 | 49.1 | 1.9 |
| H21 | 0.037 | -0.080 | -3.278 | 0.042 | 0.090 | -0.049 | -10.8 | -2.5 | 25.9 | 1.0 |
| H22 | -1.615 | -0.116 | -1.437 | 0.019 | -0.047 | -0.030 | 43.8 | 16.5 | 25.8 | 0.4 |

Sum of the work: 31.5 kcal/mol. Energy above the relaxed shape: 31.6 kcal/mol

# CS[C@@H]1C=CCC[C@H]1CC(=O)O

| atom | x (Å) | y (Å) | z (Å) | dx (Å) | dy (Å) | dz (Å) | Fx (kcal/mol/Å) | Fy (kcal/mol/Å) | Fz (kcal/mol/Å) | work (kcal/mol) |
| --- | --- | --- | --- | --- | --- | --- | --- | --- | --- | --- |
| C1 | -2.560 | -1.532 | 0.077 | -0.015 | -0.014 | -0.041 | 17.0 | -2.5 | 5.6 | 0.2 |
| S2 | -2.445 | 0.047 | 0.902 | 0.020 | -0.044 | -0.022 | -6.6 | 9.9 | 18.5 | 0.5 |
| C3 | -1.057 | 0.834 | 0.056 | 0.014 | -0.020 | 0.023 | -36.3 | 10.6 | -33.7 | 0.7 |
| C4 | -1.445 | 0.973 | -1.445 | -0.056 | -0.012 | -0.016 | 56.2 | -7.7 | 16.8 | 1.7 |
| C5 | -0.532 | 0.760 | -2.407 | -0.013 | 0.049 | -0.003 | 20.9 | -13.3 | 21.7 | 0.5 |
| C6 | 0.961 | 0.368 | -2.141 | 0.058 | 0.054 | 0.001 | -89.3 | -88.3 | -11.6 | 5.0 |
| C7 | 1.289 | 0.643 | -0.752 | -0.018 | 0.000 | -0.040 | 17.3 | 47.9 | 46.4 | 1.1 |
| C8 | 0.248 | 0.154 | 0.267 | -0.012 | 0.017 | -0.009 | 35.4 | -34.1 | -9.9 | 0.5 |
| C9 | 0.812 | 0.323 | 1.657 | 0.095 | 0.013 | -0.058 | -72.0 | -1.6 | 56.9 | 5.1 |
| C10 | 1.841 | -0.713 | 2.090 | 0.023 | -0.074 | -0.003 | -69.7 | 215.9 | 74.2 | 8.9 |
| O11 | 2.111 | -1.646 | 1.555 | -0.004 | 0.002 | 0.048 | 52.5 | -210.0 | -118.5 | 3.2 |
| O12 | 2.454 | -0.295 | 3.193 | 0.003 | -0.049 | -0.025 | -13.3 | 35.3 | 21.8 | 1.2 |
| H13 | -1.746 | -2.196 | 0.390 | -0.028 | -0.036 | -0.021 | -4.4 | 2.8 | -4.6 | -0.1 |
| H14 | -3.492 | -1.959 | 0.419 | -0.014 | 0.016 | -0.020 | -5.5 | -2.2 | -5.3 | -0.1 |
| H15 | -2.523 | -1.357 | -0.992 | 0.038 | 0.044 | -0.028 | -4.9 | -6.8 | -4.0 | 0.2 |
| H16 | -1.026 | 1.838 | 0.471 | 0.005 | -0.015 | -0.013 | -1.5 | 4.1 | 5.9 | 0.1 |
| H17 | -2.414 | 1.278 | -1.746 | -0.018 | -0.024 | -0.073 | -20.9 | 2.9 | 5.2 | 0.0 |
| H18 | -0.894 | 0.782 | -3.405 | -0.053 | -0.015 | 0.029 | 1.2 | 3.9 | -20.8 | 0.4 |
| H19 | 1.018 | -0.827 | -2.334 | -0.012 | -0.069 | -0.008 | 0.7 | 59.8 | 6.3 | 2.1 |
| H20 | 1.565 | 0.833 | -2.828 | 0.005 | 0.011 | 0.023 | 35.2 | 24.0 | -36.9 | 0.2 |
| H21 | 2.246 | 0.214 | -0.470 | -0.031 | 0.012 | 0.012 | 5.3 | -1.4 | -1.1 | 0.1 |
| H22 | 1.411 | 1.791 | -0.607 | 0.009 | 0.062 | -0.005 | -5.6 | -38.2 | -3.4 | 1.2 |
| H23 | 0.128 | -0.965 | 0.154 | 0.009 | -0.035 | 0.065 | 1.1 | 23.9 | -5.9 | 0.6 |
| H24 | 1.081 | 1.361 | 1.933 | 0.026 | 0.030 | 0.028 | 6.1 | -13.6 | -8.4 | 0.2 |
| H25 | -0.144 | 0.128 | 2.382 | -0.033 | 0.008 | -0.020 | 48.9 | 6.9 | -30.2 | 0.5 |
| H26 | 3.107 | -0.940 | 3.351 | -0.003 | -0.014 | -0.056 | 32.2 | -28.3 | 15.1 | 0.3 |

Sum of the work: 34.2 kcal/mol. Energy above the relaxed shape: 33.9 kcal/mol